Acidities, computed (gas phase, 298.15 K, machine-learned potential, ±0.5 kcal/mol)

**CC(=O)CCCS**

ion formed	atom	deprotonation enthalpy (kcal/mol)
CC(=O)CCC[S-]	S	348.4
CC(=O)[CH-]CCS	C	359.6
[CH2-]C(=O)CCCS	C	361.6

**CN(C)c1cccc(NCCO)c1**

ion formed	atom	deprotonation enthalpy (kcal/mol)
CN(C)c1cccc([N-]CCO)c1	N	355.8
CN(C)c1cccc(NCC[O-])c1	O	363.5

**CCC1CCC(=O)C(C(C)=O)C1**

ion formed	atom	deprotonation enthalpy (kcal/mol)
CCC1CCC(=O)[C-](C(C)=O)C1	C	340.9
CCC1C[CH-]C(=O)C(C(C)=O)C1	C	357.4
[CH2-]C(=O)C1CC(CC)CCC1=O	C	361.3

**COC(=O)C1CC(O)CCC1=O**

ion formed	atom	deprotonation enthalpy (kcal/mol)
COC(=O)[C-]1CC(O)CCC1=O	C	344.7
COC(=O)C1CC(O)C[CH-]C1=O	C	357.1
COC(=O)C1CC([O-])CCC1=O	O	361.0